Conformers of C=C(CCO)CO/C=C\c1ccc(F)cc1 (computed, gas phase, atoms numbered as in the SMILES, hydrogens last, from a machine-learned potential, ±0.4 kJ/mol)

conformer: shape | relative energy (kJ/mol)
1: C1-C2-C3-C4 -99°; C2-C3-C4-O5 59°; C3-C4-O5-H23 -79°; C1-C2-C6-O7 117°; C2-C6-O7-C8 -67° | 0.00
2: C1-C2-C3-C4 123°; C2-C3-C4-O5 78°; C3-C4-O5-H23 -80°; C1-C2-C6-O7 -112°; C2-C6-O7-C8 66° | 1.80
3: C1-C2-C3-C4 114°; C2-C3-C4-O5 74°; C3-C4-O5-H23 -74°; C1-C2-C6-O7 -102°; C2-C6-O7-C8 -180° | 4.46
4: C1-C2-C3-C4 -102°; C2-C3-C4-O5 63°; C3-C4-O5-H23 -48°; C1-C2-C6-O7 -126°; C2-C6-O7-C8 -171° | 6.06
5: C1-C2-C3-C4 -108°; C2-C3-C4-O5 62°; C3-C4-O5-H23 -45°; C1-C2-C6-O7 -131°; C2-C6-O7-C8 -173° | 6.23